# Conformers (computed, isolated molecules, atoms numbered as in the SMILES, hydrogens last, machine-learned potential, ±0.4 kJ/mol)

## N#C[C@](O)(CC(F)F)C(N)=O

conformer	shape	ΔE (kJ/mol)
1	C2-C3-O4-H12 109°; C2-C3-C5-C6 -26°; C3-C5-C6-F7 178°; C2-C3-C9-N10 66°; C3-C9-N10-H16 2°; hydrogen bond O4-H···O11 1.88 Å	0.0
2	C2-C3-O4-H12 -160°; C2-C3-C5-C6 -171°; C3-C5-C6-F7 -170°; C2-C3-C9-N10 -94°; C3-C9-N10-H16 177°	2.2
3	C2-C3-O4-H12 139°; C2-C3-C5-C6 -71°; C3-C5-C6-F7 56°; C2-C3-C9-N10 37°; C3-C9-N10-H16 -178°; hydrogen bond O4-H···O11 1.99 Å	4.1
4	C2-C3-O4-H12 138°; C2-C3-C5-C6 67°; C3-C5-C6-F7 83°; C2-C3-C9-N10 41°; C3-C9-N10-H16 -178°; hydrogen bond O4-H···O11 1.98 Å	4.8
5	C2-C3-O4-H12 -71°; C2-C3-C5-C6 58°; C3-C5-C6-F7 -68°; C2-C3-C9-N10 -104°; C3-C9-N10-H16 -3°	7.1

17
N#C[C@](O)(CC(F)F)C(N)=O conformer 1, 0.0 kJ/mol
N 0.1228 0.4920 2.7184
C 0.2939 0.6175 1.5816
C 0.4611 0.7418 0.1128
O 0.9164 2.0204 -0.2067
C -0.8888 0.5286 -0.6046
C -1.9257 -0.3031 0.1066
F -3.0459 -0.3398 -0.6486
F -1.5083 -1.6032 0.2470
C 1.5684 -0.2595 -0.3318
N 1.3141 -1.5648 -0.1939
O 2.6036 0.2030 -0.7735
H 1.8417 1.8940 -0.4815
H -0.7191 0.1098 -1.5956
H -1.3159 1.5224 -0.7275
H -2.1845 0.0577 1.0995
H 0.4335 -1.9007 0.1516
H 2.0327 -2.2159 -0.4538

17
N#C[C@](O)(CC(F)F)C(N)=O conformer 2, 2.2 kJ/mol
N -1.1207 3.0799 -0.0366
C -0.6349 2.0370 0.0719
C -0.0378 0.6929 0.1885
O 0.9501 0.7869 1.1945
C 0.5273 0.2958 -1.1797
C 0.9801 -1.1400 -1.2495
F 1.6520 -1.3412 -2.4021
F 1.8650 -1.4019 -0.2245
C -1.1862 -0.2714 0.5947
N -1.2846 -0.4664 1.9196
O -1.9029 -0.7714 -0.2476
H 1.5498 0.0423 1.0752
H 1.3746 0.9431 -1.4028
H -0.2387 0.4374 -1.9381
H 0.1766 -1.8672 -1.1770
H -2.0312 -1.0371 2.2706
H -0.6386 -0.0186 2.5429

17
N#C[C@](O)(CC(F)F)C(N)=O conformer 3, 4.1 kJ/mol
N 0.8812 -2.7562 0.1303
C 0.5182 -1.7524 -0.3127
C 0.0109 -0.4627 -0.8164
O -0.1305 -0.5580 -2.2058
C 0.9840 0.6890 -0.4957
C 1.0766 1.1152 0.9482
F 1.4015 0.0574 1.7420
F 2.0682 2.0298 1.0702
C -1.3856 -0.1656 -0.2178
N -1.5965 -0.5235 1.0591
O -2.1870 0.4219 -0.9186
H -0.9692 -0.1103 -2.4007
H 0.6489 1.5453 -1.0793
H 1.9771 0.4058 -0.8405
H 0.1634 1.5551 1.3449
H -2.5091 -0.3673 1.4487
H -0.9521 -1.1235 1.5440

17
N#C[C@](O)(CC(F)F)C(N)=O conformer 4, 4.8 kJ/mol
N -0.1597 -1.4486 2.3495
C 0.1580 -0.7499 1.4845
C 0.4970 0.0677 0.3017
O 1.2537 1.1671 0.7016
C -0.7996 0.4890 -0.4099
C -1.6382 1.4433 0.4122
F -1.2011 2.7131 0.2630
F -2.9172 1.4068 -0.0506
C 1.3383 -0.7669 -0.6944
N 0.9750 -2.0485 -0.8789
O 2.2263 -0.1990 -1.2965
H 1.9506 1.2495 0.0311
H -1.4022 -0.3920 -0.6268
H -0.5389 0.9789 -1.3475
H -1.6590 1.2116 1.4770
H 1.5321 -2.6063 -1.5017
H 0.3849 -2.5158 -0.2142

## CC(=O)Cc1ncccc1C(F)(F)F

conformer	shape	ΔE (kJ/mol)
1	C1-C2-C4-C5 -174°; C2-C4-C5-N6 -91°; C9-C10-C11-F12 -113°	0.0
2	C1-C2-C4-C5 26°; C2-C4-C5-N6 -92°; C9-C10-C11-F12 -114°	1.9
3	C1-C2-C4-C5 -41°; C2-C4-C5-N6 -60°; C9-C10-C11-F12 -120°	3.5
4	C1-C2-C4-C5 85°; C2-C4-C5-N6 -73°; C9-C10-C11-F12 -117°	5.9
5	C1-C2-C4-C5 -174°; C2-C4-C5-N6 109°; C9-C10-C11-F12 50°	6.2

## O=C(O)[C@H](S)CO

conformer	shape	ΔE (kJ/mol)
1	O1-C2-O3-H8 -3°; O1-C2-C4-S5 98°; C2-C4-S5-H10 -83°; C2-C4-C6-O7 65°; C4-C6-O7-H13 -61°; hydrogen bond O7-H···O1 2.08 Å	0.0
2	O1-C2-O3-H8 -1°; O1-C2-C4-S5 110°; C2-C4-S5-H10 68°; C2-C4-C6-O7 -59°; C4-C6-O7-H13 72°; hydrogen bond O7-H···O1 2.22 Å	4.9
3	O1-C2-O3-H8 2°; O1-C2-C4-S5 8°; C2-C4-S5-H10 -10°; C2-C4-C6-O7 59°; C4-C6-O7-H13 58°	7.7
4	O1-C2-O3-H8 -171°; O1-C2-C4-S5 151°; C2-C4-S5-H10 -73°; C2-C4-C6-O7 60°; C4-C6-O7-H13 -77°	8.4
5	O1-C2-O3-H8 1°; O1-C2-C4-S5 -112°; C2-C4-S5-H10 -61°; C2-C4-C6-O7 -174°; C4-C6-O7-H13 -56°	9.5

13
O=C(O)[C@H](S)CO conformer 1, 0.0 kJ/mol
O 1.0610 1.3348 -0.6525
C 1.1605 0.1685 -0.3518
O 2.2943 -0.5269 -0.5052
C 0.0457 -0.6662 0.2255
S -0.7172 -1.6369 -1.1110
C -0.9698 0.2068 0.9563
O -1.6412 1.0979 0.0968
H 2.9319 0.0661 -0.9233
H 0.4752 -1.3958 0.9109
H -1.5007 -0.6310 -1.5214
H -1.7256 -0.4336 1.4043
H -0.4518 0.7485 1.7540
H -0.9624 1.6679 -0.2825

13
O=C(O)[C@H](S)CO conformer 2, 4.9 kJ/mol
O 1.5572 1.0185 -0.0763
C 1.0820 -0.0795 -0.2249
O 1.8168 -1.1520 -0.5601
C -0.3762 -0.4195 -0.0536
S -1.1202 -0.7844 -1.6757
C -1.1337 0.7557 0.5517
O -0.6046 1.1169 1.8062
H 2.7260 -0.8432 -0.6636
H -0.4641 -1.2933 0.5891
H -0.4425 -1.9158 -1.8913
H -2.1690 0.4628 0.7105
H -1.1144 1.5959 -0.1472
H 0.2427 1.5380 1.6352

13
O=C(O)[C@H](S)CO conformer 3, 7.7 kJ/mol
O -1.8143 1.0482 0.3991
C -1.2358 0.0356 0.1133
O -1.7468 -0.8921 -0.7154
C 0.1369 -0.3921 0.5905
S 0.7746 0.7183 1.8756
C 1.1039 -0.4549 -0.5961
O 1.2197 0.7904 -1.2388
H -2.5994 -0.5528 -1.0158
H 0.0401 -1.3918 1.0144
H -0.1866 1.6374 1.7196
H 2.0708 -0.8146 -0.2353
H 0.7237 -1.1554 -1.3360
H 1.5131 1.4237 -0.5751

13
O=C(O)[C@H](S)CO conformer 4, 8.4 kJ/mol
O -0.4692 -1.2378 1.5613
C -0.9757 -0.6037 0.6744
O -2.1835 -0.9116 0.1983
C -0.2775 0.6129 0.0640
S -0.7178 0.8994 -1.6738
C 1.2275 0.4962 0.2738
O 1.7377 -0.6678 -0.3412
H -2.3388 -0.3750 -0.5949
H -0.6519 1.4923 0.5944
H -0.0155 -0.1420 -2.1401
H 1.4356 0.4975 1.3436
H 1.7225 1.3462 -0.1887
H 1.5064 -1.4066 0.2290

## Nc1csnc1CNc1nnsc1Cl

conformer	shape	ΔE (kJ/mol)
1	H15-N1-C2-C3 11°; N5-C6-C7-N8 -71°; C6-C7-N8-C9 -67°; C7-N8-C9-N10 -23°; hydrogen bond N1-H···N10 2.20 Å	0.0
2	H15-N1-C2-C3 145°; N5-C6-C7-N8 -117°; C6-C7-N8-C9 -173°; C7-N8-C9-N10 31°	10.6
3	H15-N1-C2-C3 -21°; N5-C6-C7-N8 9°; C6-C7-N8-C9 -165°; C7-N8-C9-N10 -18°	12.1

## C=C(C)CC#CCC#N

conformer	shape	ΔE (kJ/mol)
1	C1-C2-C4-C5 0°	0.0
2	C1-C2-C4-C5 0°	0.8
3	C1-C2-C4-C5 -119°	1.2
4	C1-C2-C4-C5 -119°	1.5
5	C1-C2-C4-C5 -120°	1.7

18
C=C(C)CC#CCC#N conformer 1, 0.0 kJ/mol
C -1.4953 -0.8869 -0.3456
C -0.3943 -1.5704 -0.0381
C -0.3594 -3.0674 0.0301
C 0.9283 -0.9105 0.2780
C 0.9200 0.5469 0.2118
C 0.8937 1.7494 0.1550
C 0.8496 3.2096 0.0840
C -0.4855 3.7023 -0.2756
N -1.5329 4.0993 -0.5583
H -1.5010 0.1927 -0.3872
H -2.4189 -1.4050 -0.5620
H -0.0630 -3.4026 1.0257
H 0.3715 -3.4715 -0.6729
H -1.3322 -3.4941 -0.2010
H 1.2458 -1.2206 1.2774
H 1.6876 -1.2958 -0.4080
H 1.5594 3.5778 -0.6566
H 1.1266 3.6467 1.0434

18
C=C(C)CC#CCC#N conformer 2, 0.8 kJ/mol
C 1.0562 1.7501 0.4087
C 0.1138 1.2523 1.2077
C -0.2925 1.9100 2.4917
C -0.6393 -0.0215 0.9050
C -0.2745 -0.6843 -0.3427
C 0.0186 -1.2382 -1.3711
C 0.3678 -1.9156 -2.6196
C -0.4241 -3.1329 -2.8324
N -1.0388 -4.0938 -3.0145
H 1.5703 2.6650 0.6674
H 1.3320 1.2555 -0.5113
H -0.1314 1.2392 3.3377
H 0.2731 2.8224 2.6633
H -1.3550 2.1589 2.4797
H -1.7100 0.1989 0.8884
H -0.4943 -0.7206 1.7332
H 0.2061 -1.2533 -3.4701
H 1.4221 -2.1921 -2.6210

18
C=C(C)CC#CCC#N conformer 3, 1.2 kJ/mol
C -0.1732 2.8931 -0.3880
C -0.0723 1.7617 0.3090
C -1.1447 1.2697 1.2307
C 1.1685 0.9042 0.2155
C 0.8779 -0.4404 -0.2870
C 0.6062 -1.5408 -0.6947
C 0.2743 -2.8785 -1.1844
C -0.3233 -3.7181 -0.1391
N -0.7970 -4.3869 0.6750
H 0.6199 3.2226 -1.0449
H -1.0543 3.5154 -0.3167
H -2.0082 1.9303 1.2172
H -1.4653 0.2666 0.9477
H -0.7703 1.2077 2.2544
H 1.6202 0.8089 1.2065
H 1.9042 1.3816 -0.4312
H -0.4299 -2.8163 -2.0140
H 1.1674 -3.3806 -1.5560

18
C=C(C)CC#CCC#N conformer 4, 1.5 kJ/mol
C -2.7973 0.8839 0.3055
C -1.7535 0.3449 -0.3239
C -1.1694 0.9199 -1.5769
C -1.0991 -0.9125 0.1996
C 0.3081 -0.7040 0.5483
C 1.4649 -0.5083 0.8211
C 2.8709 -0.2750 1.1502
C 3.7810 -0.9092 0.1886
N 4.5085 -1.4007 -0.5618
H -3.2749 1.7773 -0.0718
H -3.1984 0.4460 1.2091
H -1.2340 0.2001 -2.3952
H -0.1126 1.1501 -1.4382
H -1.6897 1.8277 -1.8725
H -1.1494 -1.6939 -0.5632
H -1.6388 -1.2773 1.0730
H 3.0993 -0.6629 2.1428
H 3.0842 0.7940 1.1652

## O=C(Oc1coc2ncncc12)[C@H]1C[C@H](C(F)F)CCN1

conformer	shape	ΔE (kJ/mol)
1	O1-C2-O3-C4 0°; C2-O3-C4-C5 -1°; O1-C2-C13-C14 -140°; C14-C15-C16-F17 60°; C2 on C13 axial; C16 on C15 equatorial	0.0
2	O1-C2-O3-C4 -2°; C2-O3-C4-C5 3°; O1-C2-C13-C14 -138°; C14-C15-C16-F17 178°; C2 on C13 axial; C16 on C15 equatorial	2.2
3	O1-C2-O3-C4 0°; C2-O3-C4-C5 -5°; O1-C2-C13-C14 4°; C14-C15-C16-F17 177°; C2 on C13 axial; C16 on C15 equatorial	3.1
4	O1-C2-O3-C4 1°; C2-O3-C4-C5 -131°; O1-C2-C13-C14 -135°; C14-C15-C16-F17 178°; C2 on C13 axial; C16 on C15 equatorial	5.5
5	O1-C2-O3-C4 2°; C2-O3-C4-C5 136°; O1-C2-C13-C14 -136°; C14-C15-C16-F17 61°; C2 on C13 axial; C16 on C15 equatorial	6.1